**Calculated dissociation curves of OC[C@@H](O)C[SiH3] and C, O···C (isolated molecules, molecules kept rigid in the shapes that they have in contact, zero with the same shapes far apart, machine-learned potential, ±0.1 kcal/mol)**

distance (Å): interaction energy (kcal/mol)
3.05: -0.6
3.25: -1.4
3.45: -1.6
3.65: -1.5
3.85: -1.3
4.15: -0.9
4.45: -0.7
4.95: -0.4
5.45: -0.2
6.45: -0.1
7.45: 0.0
9.45: 0.0